Bonds broken and formed (calculated, gas phase, 298.15 K, bond dissociation enthalpies in kJ/mol, from a machine-learned potential, ±3 kJ/mol)

O=C1CC(CO)CCN1Cc1ccccc1 + C (methane) -> CO (methanol) + CC1CCN(Cc2ccccc2)C(=O)C1; broken O-C in O=C1CC(CO)CCN1Cc1ccccc1 397, C-H in C (methane) 438; formed O-C in CO (methanol) 384, C-H in CC1CCN(Cc2ccccc2)C(=O)C1 428; ΔH 835 - 812 = 23 kJ/mol

O=C1CC(Cc2ccccc2)CCN1Cl + [H][H] (hydrogen) -> c1ccccc1 (benzene) + CC1CCN(Cl)C(=O)C1; broken C-C in O=C1CC(Cc2ccccc2)CCN1Cl 435, H-H in [H][H] (hydrogen) 435; formed C-H in c1ccccc1 (benzene) 471, C-H in CC1CCN(Cl)C(=O)C1 428; ΔH 870 - 899 = -29 kJ/mol